## Geometry, computed (isolated molecules, Å, at the energy minimum)

### CS(=O)(=O)[C@H]1CCC[C@H]1C(=O)O, C7H12O4S

Rotational constants (GHz): 1.132, 0.873, 0.617

24
CS(=O)(=O)[C@H]1CCC[C@H]1C(=O)O C7H12O4S
H -1.1495 -1.0970 2.1917
O -0.9141 2.1024 -1.2972
C -0.7423 -0.4240 0.2137
C -0.9892 -0.7415 -2.5924
C 0.9839 -0.8620 1.8415
O 0.8432 2.8849 -0.1584
S 0.1246 -1.0374 -1.2566
H -0.4727 -2.3733 1.1710
H 0.7875 3.5338 -0.8716
H -0.9698 1.3147 1.3834
H 1.7311 -1.4277 1.2868
C -0.4170 -1.3158 1.4126
H -1.8809 -1.3437 -2.4429
H -1.8000 -0.4104 -0.0456
C 1.0765 0.6341 1.4688
H 1.1492 1.2762 2.3436
O 0.2676 -2.4606 -1.1263
H 1.9429 0.8244 0.8432
C -0.2149 0.9384 0.6847
H -1.2154 0.3190 -2.6359
H 1.1579 -1.0386 2.9006
H -0.4569 -1.0699 -3.4822
C -0.1377 1.9990 -0.3790
O 1.2961 -0.2249 -1.4534

### c1ncc2c(n1)SC2, C5H4N2S

Rotational constants (GHz): 4.287, 1.609, 1.179

12
c1ncc2c(n1)SC2 C5H4N2S
C 0.3195 -1.9835 -0.6771
C 0.9371 -0.4048 0.8730
H -1.1260 2.0667 1.2375
C -0.5334 1.8423 0.3555
C -0.6798 -0.0320 -0.8019
H 1.5580 -0.1527 1.7224
H 0.4522 -2.9877 -1.0555
N 1.0707 -1.6502 0.3679
N -0.5899 -1.2290 -1.3314
C 0.0387 0.4514 0.2887
S -1.6082 1.4320 -1.1136
H 0.1611 2.6475 0.1344

### CO[C@](O)(Cc1ccco1)c1ccc(C#N)cc1, C14H13NO3

Rotational constants (GHz): 1.255, 0.189, 0.189

31
CO[C@](O)(Cc1ccco1)c1ccc(C#N)cc1 C14H13NO3
O 0.6699 3.2457 0.2137
H -0.4829 2.8755 -2.8191
C 0.7098 1.0224 -0.7629
N 1.4254 -6.4140 0.1184
C 0.2347 -1.1743 0.3306
C -0.2247 4.5655 -1.3464
C 0.0334 -3.3214 -0.7573
C 1.3615 -3.0970 1.2525
H 0.2562 1.7687 1.5414
C 0.2828 4.5184 -0.0946
H -2.2005 0.3850 1.9397
C 0.8537 -3.8870 0.2221
H 1.4342 -1.1254 2.0996
C -0.1584 3.2270 -1.8561
C -0.0946 0.3089 0.3360
H 0.4445 5.2556 0.6690
H -3.3561 0.2925 0.5904
C 0.3891 2.4664 -0.8789
C 1.1709 -5.2851 0.1666
H -0.9175 -1.5284 -1.4422
H -0.3592 -3.9411 -1.5501
H 1.9924 -3.5438 2.0069
C -2.3736 -0.0083 0.9395
H 0.4941 0.5476 -1.7179
C 1.0514 -1.7435 1.3027
H -2.3162 -1.0981 0.9678
H 1.7683 0.8771 -0.5424
H -0.5979 5.4403 -1.8473
O -1.4446 0.5339 0.0105
O 0.2238 0.8076 1.6055
C -0.2700 -1.9710 -0.6977